## Enthalpies of isomers, computed (gas phase, 298.15 K)

### C4H3F3N6 (±0.6 kcal/mol)

isomer: relative enthalpy (kcal/mol)
N#CN(N)c1nc(C(F)(F)F)n[nH]1: 0.0
C#CN(NC(F)(F)F)c1nn[nH]n1: 56.9

### C13H15F3N2O5S (±0.3 kcal/mol)

O=C(O)[C@@H]1CCCC[C@@H](S(=O)(=O)c2ncc(O)cc2C(F)(F)F)N1: 0.0
O=C(O)[C@@H]1CCCC[C@H](S(=O)(=O)c2ncc(O)cc2C(F)(F)F)N1: 4.0

### C12H12BrN (±0.2 kcal/mol)

Nc1ccc(/C=C/C=C/C=C\Br)cc1: 0.0
Nc1ccc(/C=C/C=C/C=C/Br)cc1: 0.6
Nc1ccc(/C=C/C=C\C=C/Br)cc1: 1.6
Nc1ccc(/C=C/C=C\C=C\Br)cc1: 2.0